# Computed vibrations (isolated molecules, harmonic)

## C=CCNC(=O)OCC(N)=O, C6H10N2O3

Vibrational wavenumbers, cm⁻¹: 29, 43, 61, 82, 128, 154, 239, 269, 311, 319, 385, 449, 502, 507, 544, 554, 627, 660, 690, 735, 797, 887, 898, 918, 945, 1013, 1018, 1023, 1066, 1098, 1147, 1199, 1264, 1297, 1314, 1320, 1380, 1407, 1419, 1453, 1476, 1478, 1569, 1626, 1698, 1768, 1780, 3059, 3083, 3106, 3150, 3163, 3179, 3244, 3550, 3648, 3702
Zero-point energy: 445.2 kJ/mol
Entropy at 298.15 K (vibrations below 60 cm^-1 counted as 60): 449.6 J/(mol K)
Rotational constants (GHz): 2.222, 0.603, 0.538

## CS(=O)(=O)c1cccc(S)n1, C6H7NO2S2

Vibrational wavenumbers, cm⁻¹: 36, 107, 129, 175, 198, 248, 252, 275, 297, 332, 383, 434, 449, 502, 543, 606, 665, 742, 772, 811, 823, 913, 926, 975, 982, 1002, 1013, 1100, 1154, 1173, 1189, 1206, 1291, 1347, 1380, 1432, 1455, 1464, 1466, 1598, 1625, 2719, 3066, 3170, 3188, 3197, 3211, 3232
Zero-point energy: 330.5 kJ/mol
Entropy at 298.15 K (vibrations below 60 cm^-1 counted as 60): 427.9 J/(mol K)
Rotational constants (GHz): 1.623, 0.549, 0.450

## Fc1cnc(Cl)c2noc(/C=C/C(F)F)c12, C9H4ClF3N2O

Vibrational wavenumbers, cm⁻¹: 31, 48, 60, 98, 113, 172, 191, 194, 221, 279, 326, 340, 389, 401, 460, 481, 572, 578, 578, 606, 611, 666, 680, 710, 781, 782, 865, 896, 960, 976, 990, 1090, 1098, 1117, 1150, 1163, 1177, 1264, 1292, 1319, 1329, 1375, 1407, 1438, 1458, 1489, 1529, 1609, 1678, 1722, 3102, 3186, 3199, 3222
Zero-point energy: 319.8 kJ/mol
Entropy at 298.15 K (vibrations below 60 cm^-1 counted as 60): 490.0 J/(mol K)
Rotational constants (GHz): 1.037, 0.206, 0.177

## N#CC/N=C/CCl, C4H5ClN2

Vibrational wavenumbers, cm⁻¹: 34, 88, 97, 248, 296, 350, 368, 493, 584, 764, 852, 944, 990, 1014, 1064, 1118, 1212, 1257, 1284, 1360, 1403, 1481, 1484, 1727, 2305, 3017, 3045, 3096, 3101, 3176
Zero-point energy: 228.8 kJ/mol
Entropy at 298.15 K (vibrations below 60 cm^-1 counted as 60): 367.8 J/(mol K)
Rotational constants (GHz): 12.055, 0.691, 0.670

## N#CC/N=C\CCl, C4H5ClN2

Vibrational wavenumbers, cm⁻¹: 51, 77, 153, 206, 284, 344, 438, 502, 639, 775, 829, 918, 978, 999, 1012, 1080, 1206, 1254, 1290, 1358, 1400, 1462, 1494, 1710, 2293, 3048, 3085, 3125, 3136, 3148
Zero-point energy: 229.1 kJ/mol
Entropy at 298.15 K (vibrations below 60 cm^-1 counted as 60): 366.5 J/(mol K)
Rotational constants (GHz): 4.334, 1.127, 0.950

## CC(=O)c1cnccc1C(C)(C)C, C11H15NO

Vibrational wavenumbers, cm⁻¹: 72, 75, 92, 127, 150, 173, 221, 250, 266, 280, 299, 330, 352, 362, 372, 406, 472, 516, 557, 593, 611, 624, 706, 775, 789, 852, 866, 947, 950, 956, 968, 977, 1001, 1036, 1046, 1056, 1074, 1118, 1147, 1208, 1228, 1245, 1266, 1289, 1305, 1328, 1394, 1402, 1403, 1431, 1436, 1468, 1482, 1486, 1497, 1498, 1513, 1518, 1529, 1536, 1589, 1630, 1757, 3031, 3034, 3039, 3045, 3102, 3106, 3114, 3116, 3116, 3144, 3151, 3156, 3163, 3174, 3228
Zero-point energy: 625.8 kJ/mol
Entropy at 298.15 K (vibrations below 60 cm^-1 counted as 60): 467.7 J/(mol K)
Rotational constants (GHz): 0.933, 0.857, 0.535